Distorted molecules: computed positions (Å) and forces (eV/Å, ±0.009); atoms in the order of the SMILES, hydrogens last

# C=C[C@@H](OC(C)=O)S/C=C\[C@H]1CO1

Energy above the relaxed shape: 1.179 eV

atom,x (Å),y (Å),z (Å),Fx (eV/Å),Fy (eV/Å),Fz (eV/Å)
C1,-1.942,2.846,-1.502,-0.033,0.020,-0.036
C2,-1.340,1.884,-2.197,0.007,-0.003,-0.065
C3,-0.315,0.954,-1.640,0.065,0.089,0.380
O4,-0.037,1.264,-0.282,-1.612,0.051,-0.159
C5,1.272,1.251,0.091,-12.800,2.088,11.725
C6,1.388,1.419,1.573,-0.404,0.079,0.482
O7,2.076,1.127,-0.586,14.778,-2.254,-12.322
S8,-0.976,-0.742,-1.750,-0.020,-0.064,-0.055
C9,0.469,-1.600,-1.212,-0.046,0.018,0.052
C10,0.595,-2.135,0.008,0.025,0.006,-0.019
C11,-0.395,-2.049,1.092,0.005,-0.008,0.001
C12,-0.408,-3.052,2.160,0.003,0.001,0.001
O13,0.178,-1.773,2.388,-0.002,-0.009,-0.010
H14,-2.675,3.485,-1.973,0.018,-0.020,0.008
H15,-1.716,3.012,-0.461,0.019,-0.010,0.027
H16,-1.579,1.720,-3.240,-0.014,0.008,-0.004
H17,0.613,0.995,-2.207,-0.012,-0.008,-0.081
H18,1.022,0.514,2.058,0.007,0.028,0.041
H19,2.427,1.583,1.836,-0.001,0.006,-0.023
H20,0.772,2.251,1.906,0.009,-0.011,0.078
H21,1.281,-1.677,-1.921,0.024,-0.014,-0.029
H22,1.518,-2.649,0.256,-0.011,-0.005,0.002
H23,-1.303,-1.501,0.884,0.000,0.013,-0.002
H24,-1.329,-3.236,2.697,-0.008,-0.001,0.005
H25,0.295,-3.874,2.118,0.005,-0.003,0.001

# OB(O)C/C(O)=C\[C@@H]1CO1

Energy above the relaxed shape: 3.556 eV

atom,x (Å),y (Å),z (Å),Fx (eV/Å),Fy (eV/Å),Fz (eV/Å)
O1,0.027,1.822,-1.136,0.891,-0.130,0.586
B2,1.198,1.446,-0.489,-2.205,-0.030,-0.603
O3,2.390,1.841,-0.938,0.661,2.143,-2.165
C4,1.145,0.413,0.660,6.041,-1.546,-1.583
C5,0.927,-0.994,0.068,5.564,6.860,2.037
O6,1.893,-1.599,-0.524,6.779,1.538,-2.025
C7,-0.171,-1.467,0.264,-12.014,-6.966,-0.240
C8,-1.446,-0.881,0.915,1.129,1.273,-10.376
C9,-2.676,-0.636,0.115,2.303,-2.173,-2.368
O10,-1.964,0.469,0.380,2.441,1.237,1.141
H11,-0.741,1.405,-0.704,0.134,0.128,-0.133
H12,2.257,2.503,-1.693,0.405,-1.465,1.514
H13,2.170,0.448,1.271,-1.534,-0.358,-1.568
H14,0.551,0.657,1.404,-3.631,0.824,3.079
H15,2.804,-0.906,-0.566,-4.121,-3.014,0.203
H16,-0.474,-2.528,-0.239,1.044,2.362,1.210
H17,-1.466,-0.957,1.836,-0.748,-0.308,8.802
H18,-2.799,-0.944,-0.926,0.982,-0.145,-0.118
H19,-3.595,-0.631,0.469,-4.121,-0.229,2.610

# N#CC/C=C/C=C/c1ccc(Cl)cc1

Energy above the relaxed shape: 6.228 eV

atom,x (Å),y (Å),z (Å),Fx (eV/Å),Fy (eV/Å),Fz (eV/Å)
N1,5.161,-1.005,-1.567,-1.997,-2.984,2.006
C2,4.525,-1.894,-1.075,1.753,3.180,-2.803
C3,3.590,-2.942,-0.722,-2.851,0.849,-1.419
C4,2.085,-2.404,-0.328,4.577,-3.661,-1.320
C5,1.753,-1.153,-0.378,6.757,0.767,-2.190
C6,0.616,-0.679,-0.031,-13.486,3.402,2.986
C7,0.069,0.617,-0.197,0.279,-1.421,1.182
C8,-1.282,1.263,0.193,1.180,-8.698,-0.553
C9,-1.402,2.616,0.114,-5.772,-1.517,2.042
C10,-2.630,3.131,0.467,-0.707,-4.936,-0.289
C11,-3.802,2.207,0.786,1.574,13.128,-0.649
Cl12,-5.181,3.286,1.234,0.265,-1.278,-0.226
C13,-3.696,1.004,0.902,8.719,-7.923,-2.322
C14,-2.320,0.217,0.487,-1.522,12.057,0.367
H15,3.575,-3.809,-1.437,-0.195,1.273,-0.013
H16,3.979,-3.402,0.091,0.968,-1.319,3.005
H17,1.504,-3.259,-0.093,-0.948,-0.163,0.432
H18,2.514,-0.391,-0.709,-0.561,-0.901,0.241
H19,-0.382,-1.421,0.364,3.483,1.495,-0.976
H20,0.792,1.291,-0.541,0.962,1.329,-0.652
H21,-0.649,3.195,-0.101,3.945,2.932,-1.213
H22,-2.785,4.114,0.392,-0.873,3.595,0.006
H23,-4.289,0.317,1.117,-5.988,-5.090,2.166
H24,-2.228,-0.762,0.549,0.435,-4.114,0.191

# C=CC[C@@H]1N[C@H]1c1ccc(OC)cc1

Energy above the relaxed shape: 0.346 eV

atom,x (Å),y (Å),z (Å),Fx (eV/Å),Fy (eV/Å),Fz (eV/Å)
C1,-0.253,0.092,-3.546,0.008,-0.006,0.035
C2,-0.588,-1.170,-3.812,-0.005,-0.028,0.011
C3,-0.646,-2.281,-2.801,0.012,0.017,-0.022
C4,-0.118,-1.897,-1.450,0.019,0.007,-0.013
N5,-0.533,-2.636,-0.254,-0.028,-0.043,0.012
C6,-1.012,-1.257,-0.455,0.026,0.023,0.015
C7,-0.526,-0.216,0.483,-0.014,-0.047,-0.027
C8,-1.099,1.059,0.464,0.006,0.048,0.044
C9,-0.639,2.061,1.300,-0.292,-0.297,-0.410
C10,0.414,1.805,2.179,-1.096,-3.749,-2.549
O11,0.766,2.766,2.901,2.565,4.791,4.387
C12,1.844,2.608,3.882,-0.666,-0.499,-0.878
C13,0.995,0.540,2.212,-0.091,-0.399,-0.240
C14,0.519,-0.459,1.364,0.010,0.007,0.017
H15,0.011,0.415,-2.547,-0.003,-0.001,-0.011
H16,-0.239,0.836,-4.328,-0.001,0.015,-0.019
H17,-0.848,-1.442,-4.828,-0.002,0.000,-0.004
H18,-1.684,-2.613,-2.696,-0.005,-0.005,-0.004
H19,-0.092,-3.143,-3.184,-0.002,-0.001,-0.002
H20,0.926,-1.603,-1.419,-0.019,0.000,-0.001
H21,-1.273,-3.287,-0.494,0.018,0.012,-0.002
H22,-2.042,-1.138,-0.776,-0.009,-0.007,-0.004
H23,-1.920,1.266,-0.212,-0.009,-0.005,-0.016
H24,-1.081,3.046,1.294,0.006,0.011,0.013
H25,1.998,3.542,4.412,-0.354,0.115,-0.298
H26,1.572,1.827,4.593,-0.005,0.031,-0.037
H27,2.764,2.325,3.367,-0.068,0.025,0.015
H28,1.804,0.316,2.890,0.000,0.008,0.002
H29,0.955,-1.448,1.396,0.000,-0.025,-0.010

# COC(=O)C[C@@H](CN)[S@](C)=O

Energy above the relaxed shape: 3.535 eV

atom,x (Å),y (Å),z (Å),Fx (eV/Å),Fy (eV/Å),Fz (eV/Å)
C1,-1.329,3.226,1.484,6.564,-0.527,0.747
O2,-1.296,2.030,0.749,-6.150,4.026,-2.541
C3,-0.397,1.201,0.847,3.153,-4.401,4.499
O4,0.445,1.251,1.758,0.082,0.078,-1.723
C5,-0.764,-0.066,0.132,2.691,-0.816,-3.879
C6,0.338,-1.136,0.041,3.270,0.944,3.256
C7,-0.137,-2.529,0.064,-1.254,-2.206,0.024
N8,-1.157,-2.692,-1.010,-5.089,-3.754,8.596
S9,1.727,-1.074,-1.356,-4.309,1.985,-0.920
C10,2.182,0.686,-1.073,-5.386,0.290,1.446
O11,0.796,-0.976,-2.615,2.129,-0.516,1.582
H12,-1.960,4.007,1.325,-2.714,0.983,-1.407
H13,-0.285,3.650,1.260,-1.329,0.003,0.390
H14,-1.203,3.023,2.517,-0.469,-0.444,1.057
H15,-0.878,0.124,-0.963,-0.655,0.431,0.574
H16,-1.633,-0.617,0.409,-0.873,0.335,0.702
H17,1.011,-1.050,0.991,-0.932,0.063,-1.427
H18,-0.609,-2.833,1.039,0.399,0.656,-0.753
H19,0.764,-3.175,-0.027,-0.521,-0.003,-0.141
H20,-1.533,-3.681,-1.154,0.774,1.718,0.970
H21,-0.719,-2.552,-1.741,5.073,2.251,-9.442
H22,1.143,1.341,-1.286,2.526,-1.920,0.597
H23,2.479,0.893,-0.056,0.449,-0.057,0.079
H24,2.773,0.962,-1.837,2.571,0.881,-2.288

# C[C@@H](C=O)O[N+](=O)[O-]

Energy above the relaxed shape: 1.407 eV

atom,x (Å),y (Å),z (Å),Fx (eV/Å),Fy (eV/Å),Fz (eV/Å)
C1,0.710,-0.800,-1.309,0.173,0.066,-0.216
C2,-0.164,-0.029,-0.341,0.122,1.452,-2.819
C3,-0.880,-0.968,0.472,9.054,4.831,8.448
O4,-1.699,-1.698,0.384,-8.311,-6.451,-2.957
O5,0.728,0.900,0.303,-0.506,-0.742,0.212
N6,0.062,1.796,1.163,-0.202,0.074,0.209
O7,0.797,2.592,1.667,-0.005,-0.066,-0.071
O8,-1.131,1.656,1.285,0.115,0.011,-0.093
H9,1.502,-1.326,-0.778,-0.055,0.012,0.036
H10,0.090,-1.527,-1.830,0.021,-0.001,-0.037
H11,1.159,-0.123,-2.031,0.003,-0.040,0.016
H12,-0.953,0.512,-0.858,0.221,0.442,-0.432
H13,-0.316,-0.981,1.672,-0.629,0.411,-2.298